Calculated conformers (gas phase, atoms numbered as in the SMILES, hydrogens last, from a machine-learned potential, ±0.4 kJ/mol):

**CC(=O)NC[C@H](CC=O)C(C)=O**

conformer	shape	relative energy (kJ/mol)
1	C1-C2-N4-C5 173°; C2-N4-C5-C6 -86°; N4-C5-C6-C7 71°; C5-C6-C7-C8 -76°; C6-C7-C8-O9 -25°	0.0
2	C1-C2-N4-C5 173°; C2-N4-C5-C6 -100°; N4-C5-C6-C7 56°; C5-C6-C7-C8 175°; C6-C7-C8-O9 4°	1.4
3	C1-C2-N4-C5 175°; C2-N4-C5-C6 -102°; N4-C5-C6-C7 56°; C5-C6-C7-C8 175°; C6-C7-C8-O9 4°	1.5
4	C1-C2-N4-C5 -179°; C2-N4-C5-C6 117°; N4-C5-C6-C7 76°; C5-C6-C7-C8 -74°; C6-C7-C8-O9 62°; hydrogen bond N4-H···O9 1.96 Å	1.5
5	C1-C2-N4-C5 179°; C2-N4-C5-C6 79°; N4-C5-C6-C7 179°; C5-C6-C7-C8 178°; C6-C7-C8-O9 4°	5.0

**F/C=C/C=C/C=C/c1ccccc1**

conformer	shape	relative energy (kJ/mol)
1	C2-C3-C4-C5 180°; C4-C5-C6-C7 180°; C6-C7-C8-C9 -180°	0.0
2	C2-C3-C4-C5 -36°; C4-C5-C6-C7 180°; C6-C7-C8-C9 -1°	12.6
3	C2-C3-C4-C5 179°; C4-C5-C6-C7 -27°; C6-C7-C8-C9 -12°	13.7
4	C2-C3-C4-C5 -37°; C4-C5-C6-C7 -30°; C6-C7-C8-C9 -13°	25.2